**Calculated enthalpies of isomers of C13H23BrN2O6S2 (gas phase, 298.15 K, ±1.4 kJ/mol)**

| isomer | relative enthalpy (kJ/mol) |
| --- | --- |
| COC(=O)[C@@H]1CO[C@@H](NS(=O)(=O)[C@@]2(Br)CCCO[C@H]2CN)CCS1 | 17 |
| COC(=O)[C@@H]1CO[C@@H](NS(=O)(=O)[C@]2(Br)CCCO[C@@H]2CN)CCS1 | 5 |
| COC(=O)[C@@H]1CO[C@@H](NS(=O)(=O)[C@]2(Br)CCCO[C@H]2CN)CCS1 | 0 |